**Calculated electron affinities of radicals (gas phase, 298.15 K, ±0.03 eV)**

radical: anion | electron affinity (eV)
- Cc1ccc(CC(=O)OC(=O)[CH]S)cc1: Cc1ccc(CC(=O)OC(=O)[CH-]S)cc1 | 2.412
- Cc1ccc([CH]C(=O)OC(=O)CCCl)cc1: Cc1ccc([CH-]C(=O)OC(=O)CCCl)cc1 | 2.666
- Cc1ccc([CH]C(=O)OC(=O)CS)cc1: Cc1ccc([CH-]C(=O)OC(=O)CS)cc1 | 2.811
- Cc1ccc(CC(=O)OC(=O)C[S])cc1: Cc1ccc(CC(=O)OC(=O)C[S-])cc1 | 2.921